# Proton affinities (computed, gas phase, 298.15 K, machine-learned potential, ±2 kJ/mol)

## Oc1ccc(F)nc1

ion formed	atom	proton affinity (kJ/mol)
Oc1ccc(F)[nH+]c1	N	884.9
[OH2+]c1ccc(F)nc1	O	699.7

## ON=Cc1ncco1

ion formed	atom	proton affinity (kJ/mol)
ON=Cc1[nH+]cco1	N	898.5
O[NH+]=Cc1ncco1	N	871.5

## COC(=O)N1CCC(C(C)(C)C)C1

ion formed	atom	proton affinity (kJ/mol)
COC(=[OH+])N1CCC(C(C)(C)C)C1	O	904.2
C[OH+]C(=O)N1CCC(C(C)(C)C)C1	O	783.3

## C=C(CC(C)=O)C1CO1

ion formed	atom	proton affinity (kJ/mol)
C=C(CC(C)=[OH+])C1CO1	O	893.7